Calculated geometry and vibrations of COC(=O)n1cc(C(F)(F)F)nc1C, C7H7F3N2O2 (gas phase, Å, at the energy minimum)

21
COC(=O)n1cc(C(F)(F)F)nc1C
C 2.090 2.376 1.743
O 1.161 1.330 1.418
C 1.016 1.127 0.111
O 1.583 1.724 -0.761
N 0.093 0.100 -0.116
C -0.598 -0.615 0.852
C -1.362 -1.487 0.155
C -2.302 -2.498 0.705
F -2.313 -2.445 2.044
F -3.554 -2.299 0.285
F -1.963 -3.740 0.355
N -1.179 -1.351 -1.206
C -0.304 -0.396 -1.354
C 0.202 0.093 -2.661
H 2.104 2.418 2.825
H 1.751 3.318 1.322
H 3.074 2.136 1.351
H -0.476 -0.427 1.900
H -0.020 1.149 -2.799
H 1.281 -0.021 -2.732
H -0.284 -0.492 -3.435

Harmonic vibrations (cm^-1): 34, 60, 81, 104, 126, 150, 183, 191, 203, 261, 297, 300, 340, 416, 419, 478, 535, 556, 619, 649, 710, 732, 767, 788, 810, 841, 968, 990, 1029, 1071, 1125, 1165, 1190, 1198, 1200, 1214, 1236, 1314, 1358, 1399, 1421, 1436, 1484, 1486, 1488, 1498, 1509, 1599, 1647, 1824, 3065, 3075, 3136, 3163, 3169, 3193, 3315
Zero-point energy: 386 kJ/mol
Entropy at 298.15 K (vibrations below 60 cm^-1 counted as 60): 479.9 J/(mol K)
Rotational constants (GHz): 1.319, 0.389, 0.318